**Bonds broken and formed (computed, isolated molecules, 298.15 K, bond dissociation enthalpies in kJ/mol, ±1.9 kJ/mol)**

COOCS(C)=O + C (methane) → CCS(C)=O + COO (methyl hydroperoxide); broken C-O in COOCS(C)=O 276, C-H in C (methane) 438; formed C-C in CCS(C)=O 378, O-H in COO (methyl hydroperoxide) 357; ΔH 714 - 735 = -21 kJ/mol